Electron affinities of radicals, computed (isolated molecules, 298.15 K, ±0.4 kcal/mol):

{"radical": "[O]c1noc(Cl)n1", "anion": "[O-]c1noc(Cl)n1", "electron_affinity_kcal_per_mol": 79.2}